Acidities, computed (isolated molecules, 298.15 K, ±0.02 eV)

CC(=O)NC1CC([N+](=O)[O-])CCC1=O

ion formed: atom | deprotonation enthalpy (eV)
- CC(=O)NC1C[C-]([N+](=O)[O-])CCC1=O: C | 14.890
- CC(=O)[N-]C1CC([N+](=O)[O-])CCC1=O: N | 14.896
- CC(=O)N[C-]1CC([N+](=O)[O-])CCC1=O: C | 14.944
- CC(=O)NC1CC([N+](=O)[O-])C[CH-]C1=O: C | 14.956
- [CH2-]C(=O)NC1CC([N+](=O)[O-])CCC1=O: C | 15.924

C1CC2OCNCC2O1

- C1CC2OC[N-]CC2O1: N | 16.604

O=C(NC(CO)C(=O)O)c1ccccc1

- O=C(NC(CO)C(=O)[O-])c1ccccc1: O | 14.195
- O=C([N-]C(CO)C(=O)O)c1ccccc1: N | 14.431
- O=C(N[C-](CO)C(=O)O)c1ccccc1: C | 15.216

N#CC1COC1=O

- N#C[C-]1COC1=O: C | 14.573

CC(CCF)S(C)(=O)=O

- [CH2-]S(=O)(=O)C(C)CCF: C | 15.661
- C[C-](CCF)S(C)(=O)=O: C | 15.790

CCc1cc2ccccc2[nH]1

- CCc1cc2ccccc2[n-]1: N | 15.137

COC(O)CS

- COC(O)C[S-]: S | 14.952

O=C(O)c1ccc(C2CC2)s1

- O=C([O-])c1ccc(C2CC2)s1: O | 14.677

COC(=O)C(N)C(=O)OCC(=O)O

- COC(=O)[C-](N)C(=O)OCC(=O)O: C | 14.367
- COC(=O)C(N)C(=O)OCC(=O)[O-]: O | 14.395
- COC(=O)C(N)C(=O)O[CH-]C(=O)O: C | 15.488
- COC(=O)C([NH-])C(=O)OCC(=O)O: N | 15.948